## Bonds broken and formed (calculated, isolated molecules, 298.15 K, bond dissociation enthalpies in kcal/mol, machine-learned potential, ±0.5 kcal/mol)

C#CCC(O)CSC + hydrogen sulfide (S) -> C#CCC(O)S + dimethyl sulfide (CSC)
Broken: C-C in C#CCC(O)CSC 81.3, S-H in hydrogen sulfide (S) 90.9
Formed: C-S in C#CCC(O)S 72.1, C-H in dimethyl sulfide (CSC) 93.5
ΔH = 172.2 - 165.6 = 6.6 kcal/mol

CSc1cnccc1O + hydrogen chloride (Cl) -> Oc1ccncc1Cl + methanethiol (CS)
Broken: C-S in CSc1cnccc1O 90.4, Cl-H in hydrogen chloride (Cl) 103.0
Formed: C-Cl in Oc1ccncc1Cl 98.5, S-H in methanethiol (CS) 86.1
ΔH = 193.4 - 184.6 = 8.8 kcal/mol

CC#CC(C)(N)O + hydrogen bromide (Br) -> NBr + CC#CC(C)O
Broken: N-C in CC#CC(C)(N)O 75.6, Br-H in hydrogen bromide (Br) 87.2
Formed: N-Br in NBr 52.1, C-H in CC#CC(C)O 82.9
ΔH = 162.8 - 135.0 = 27.8 kcal/mol

N#CN1CCC(Br)C1 + methane (C) -> acetonitrile (CC#N) + BrC1CCNC1
Broken: C-N in N#CN1CCC(Br)C1 107.0, C-H in methane (C) 104.7
Formed: C-C in acetonitrile (CC#N) 122.3, N-H in BrC1CCNC1 92.6
ΔH = 211.7 - 214.9 = -3.2 kcal/mol